Conformers (calculated, gas phase, atoms numbered as in the SMILES, hydrogens last, from a machine-learned potential, ±0.1 kcal/mol)

C[C@@H]1CC[C@@H](Cc2[nH]cnc2NO)CC[C@H]1C(F)F

conformer: shape, energy above the lowest (kcal/mol)
1: C4-C5-C6-C7 -62°; C5-C6-C7-N8 -67°; N10-C11-N12-O13 93°; C11-N12-O13-H34 130°; C15-C16-C17-F18 -166°, 0.00
2: C4-C5-C6-C7 -58°; C5-C6-C7-N8 106°; N10-C11-N12-O13 -71°; C11-N12-O13-H34 50°; C15-C16-C17-F18 180°, 0.83
3: C4-C5-C6-C7 179°; C5-C6-C7-N8 61°; N10-C11-N12-O13 -112°; C11-N12-O13-H34 -136°; C15-C16-C17-F18 -165°, 1.22
4: C4-C5-C6-C7 -63°; C5-C6-C7-N8 102°; N10-C11-N12-O13 70°; C11-N12-O13-H34 -105°; C15-C16-C17-F18 61°, 1.57
5: C4-C5-C6-C7 -59°; C5-C6-C7-N8 -74°; N10-C11-N12-O13 -126°; C11-N12-O13-H34 -134°; C15-C16-C17-F18 -180°, 1.80

C[C@@H]1CC[C@H](Cc2[nH]cnc2NO)CC[C@@H]1C(F)F

1: C4-C5-C6-C7 51°; C5-C6-C7-N8 62°; N10-C11-N12-O13 93°; C11-N12-O13-H34 127°; C15-C16-C17-F18 63°, 0.00
2: C4-C5-C6-C7 51°; C5-C6-C7-N8 47°; N10-C11-N12-O13 -134°; C11-N12-O13-H34 -135°; C15-C16-C17-F18 180°, 0.03
3: C4-C5-C6-C7 170°; C5-C6-C7-N8 92°; N10-C11-N12-O13 -115°; C11-N12-O13-H34 -133°; C15-C16-C17-F18 62°, 0.17
4: C4-C5-C6-C7 56°; C5-C6-C7-N8 -114°; N10-C11-N12-O13 -128°; C11-N12-O13-H34 -133°; C15-C16-C17-F18 63°, 0.38
5: C4-C5-C6-C7 -60°; C5-C6-C7-N8 89°; N10-C11-N12-O13 137°; C11-N12-O13-H34 130°; C15-C16-C17-F18 -52°, 0.69

C[C@@H]1CC[C@H](Cc2[nH]cnc2NO)CC[C@H]1C(F)F

1: C4-C5-C6-C7 63°; C5-C6-C7-N8 -92°; N10-C11-N12-O13 116°; C11-N12-O13-H34 134°; C15-C16-C17-F18 -58°, 0.00
2: C4-C5-C6-C7 169°; C5-C6-C7-N8 121°; N10-C11-N12-O13 126°; C11-N12-O13-H34 133°; C15-C16-C17-F18 -51°, 0.34
3: C4-C5-C6-C7 63°; C5-C6-C7-N8 89°; N10-C11-N12-O13 137°; C11-N12-O13-H34 130°; C15-C16-C17-F18 -176°, 0.99
4: C4-C5-C6-C7 64°; C5-C6-C7-N8 72°; N10-C11-N12-O13 112°; C11-N12-O13-H34 133°; C15-C16-C17-F18 -172°, 1.11
5: C4-C5-C6-C7 178°; C5-C6-C7-N8 117°; N10-C11-N12-O13 126°; C11-N12-O13-H34 131°; C15-C16-C17-F18 80°, 1.25

CC#CCC(=N)C(=O)OC

1: C3-C4-C5-N6 -113°; C4-C5-C7-O8 -170°; C5-C7-O9-C10 -180°, 0.00
2: C3-C4-C5-N6 113°; C4-C5-C7-O8 169°; C5-C7-O9-C10 -180°, 0.00
3: C3-C4-C5-N6 -111°; C4-C5-C7-O8 15°; C5-C7-O9-C10 -178°, 0.68
4: C3-C4-C5-N6 111°; C4-C5-C7-O8 -15°; C5-C7-O9-C10 178°, 0.70
5: C3-C4-C5-N6 0°; C4-C5-C7-O8 -1°; C5-C7-O9-C10 -180°, 1.22